Geometry (calculated, gas phase, Å, at the energy minimum)

C[C@H]1CCC[C@@H](/N=C/[C@H]2CCCCc3c[nH]nc32)C1, C16H25N3:

Rotational constants (GHz): 0.811, 0.156, 0.135

44
C[C@H]1CCC[C@@H](/N=C/[C@H]2CCCCc3c[nH]nc32)C1 C16H25N3
C 1.0196 -5.2551 -1.0422
C -0.0220 -4.1533 -1.1658
C -1.3959 -4.6317 -0.7049
C -2.4381 -3.5230 -0.7980
C -2.0036 -2.2950 -0.0064
C -0.6386 -1.7994 -0.4690
N -0.2231 -0.6883 0.3712
C -0.0510 0.4321 -0.1955
C 0.4181 1.6334 0.5714
C 1.8677 1.9561 0.1710
C 2.6020 2.9327 1.0889
C 2.1661 4.3949 1.0264
C 0.7886 4.6751 1.6254
C -0.3376 4.1241 0.8136
C -1.4483 4.7861 0.3424
N -2.1843 3.8789 -0.3387
N -1.6253 2.6575 -0.3505
C -0.5018 2.7961 0.3499
C 0.3941 -2.9165 -0.3746
H 1.9952 -4.9176 -1.3929
H 0.7355 -6.1338 -1.6219
H 1.1264 -5.5604 0.0003
H -0.1037 -3.8691 -2.2219
H -1.3171 -4.9681 0.3348
H -1.7044 -5.4971 -1.2958
H -2.5771 -3.2478 -1.8480
H -3.4038 -3.8782 -0.4359
H -2.7320 -1.4883 -0.1038
H -1.9333 -2.5398 1.0570
H -0.7196 -1.4821 -1.5209
H -0.2052 0.5673 -1.2723
H 0.4087 1.3569 1.6294
H 1.8811 2.3311 -0.8567
H 2.4196 1.0138 0.1734
H 2.5188 2.5790 2.1214
H 3.6632 2.8864 0.8356
H 2.1841 4.7387 -0.0112
H 2.9027 4.9904 1.5695
H 0.7570 4.2589 2.6371
H 0.6508 5.7522 1.7303
H -1.7604 5.8112 0.4423
H -3.0518 4.0222 -0.8186
H 1.3617 -2.5491 -0.7261
H 0.5170 -3.1817 0.6805

C[C@H]1CCC[C@H](/N=N/c2snc(C#N)c2C(=O)NO)[C@H]1C(C)(C)C, C16H23N5O2S:

Rotational constants (GHz): 0.387, 0.120, 0.112

47
C[C@H]1CCC[C@H](/N=N/c2snc(C#N)c2C(=O)NO)[C@H]1C(C)(C)C C16H23N5O2S
C 0.5259 3.1829 -1.4360
C 0.4594 3.0394 0.0859
C -0.8163 3.6916 0.6271
C -2.0622 2.9246 0.2135
C -1.9661 1.4840 0.6895
C -0.6760 0.8004 0.2141
N -0.7095 -0.5043 0.8668
N -0.9605 -1.4486 0.0882
C -1.0355 -2.6835 0.7562
S -0.8285 -2.8869 2.4442
N -1.0291 -4.5110 2.4021
C -1.2432 -4.9147 1.1612
C -1.4568 -6.3178 0.9439
N -1.6379 -7.4549 0.8345
C -1.2585 -3.9030 0.1570
C -1.4406 -4.1881 -1.2880
O -1.3822 -5.3222 -1.7464
N -1.7192 -3.1335 -2.0788
O -1.7164 -3.3918 -3.4416
C 0.5771 1.5939 0.6298
C 1.9317 0.8730 0.3364
C 3.0929 1.8704 0.4034
C 1.9602 0.1682 -1.0236
C 2.2127 -0.1738 1.4227
H 0.3167 4.2171 -1.7113
H 1.5089 2.9343 -1.8279
H -0.2008 2.5561 -1.9515
H 1.2971 3.6013 0.5005
H -0.8706 4.7243 0.2779
H -0.7650 3.7250 1.7192
H -2.1796 2.9523 -0.8716
H -2.9546 3.3858 0.6372
H -2.8195 0.8983 0.3436
H -1.9764 1.4572 1.7825
H -0.7077 0.6546 -0.8686
H -1.4403 -2.1939 -1.8361
H -1.5903 -4.3597 -3.4515
H 0.5231 1.6917 1.7215
H 4.0360 1.3284 0.3269
H 3.0677 2.6028 -0.4011
H 3.0956 2.4065 1.3542
H 2.9542 -0.2485 -1.1925
H 1.2515 -0.6589 -1.0663
H 1.7399 0.8425 -1.8484
H 2.2453 0.2922 2.4088
H 1.4658 -0.9636 1.4540
H 3.1815 -0.6402 1.2381

C[C@H]1CCC[C@H](/N=N/c2snc(C#N)c2C(=O)NO)[C@@H]1C(C)(C)C, C16H23N5O2S:

Rotational constants (GHz): 0.364, 0.148, 0.137

47
C[C@H]1CCC[C@H](/N=N/c2snc(C#N)c2C(=O)NO)[C@@H]1C(C)(C)C C16H23N5O2S
C 2.7916 -1.2351 -1.2526
C 1.4709 -1.3128 -0.4904
C 1.1998 -2.7939 -0.2001
C -0.1170 -3.0461 0.5126
C -0.1714 -2.2368 1.7965
C 0.0753 -0.7465 1.5507
N -1.0545 -0.2559 0.7546
N -1.8406 0.4534 1.4154
C -2.9586 0.9625 0.7227
S -4.1721 1.5855 1.7506
N -5.1587 2.0793 0.5570
C -4.5936 1.8236 -0.6135
C -5.3275 2.1811 -1.7956
N -5.9784 2.4610 -2.7097
C -3.3222 1.1785 -0.5994
C -2.5947 0.9343 -1.8742
O -2.7554 1.6516 -2.8553
N -1.8050 -0.1525 -1.9223
O -1.0274 -0.2623 -3.0664
C 1.4114 -0.4856 0.8170
C 1.7537 1.0377 0.7028
C 3.2748 1.2395 0.6626
C 1.1226 1.6933 -0.5285
C 1.2776 1.8030 1.9452
H 2.7802 -1.9676 -2.0598
H 3.6344 -1.4718 -0.6009
H 2.9688 -0.2629 -1.7029
H 0.6887 -0.9544 -1.1655
H 2.0215 -3.1800 0.4140
H 1.2284 -3.3436 -1.1420
H -0.9503 -2.7723 -0.1392
H -0.2310 -4.1072 0.7366
H -1.1292 -2.3555 2.3064
H 0.6054 -2.5816 2.4834
H 0.0594 -0.2318 2.5101
H -1.3502 -0.4758 -1.0682
H -1.3720 0.4771 -3.6043
H 2.1654 -0.9109 1.4938
H 3.4980 2.3072 0.6666
H 3.7402 0.8006 1.5469
H 3.7454 0.8092 -0.2141
H 1.3954 2.7493 -0.5573
H 1.4550 1.2385 -1.4599
H 0.0337 1.6412 -0.5041
H 1.6716 1.3564 2.8605
H 1.6477 2.8272 1.8934
H 0.1930 1.8513 2.0270